## Computed enthalpies of homolysis (isolated molecules, 298.15 K, some bonds left out, from a machine-learned potential, ±0.5 kcal/mol)

### NCCC=CC(F)(F)F

bond	radicals formed	enthalpy of homolysis (kcal/mol)
C-C	[CH2]N + [CH2]C=CC(F)(F)F	69.1
C-N	amino radical, [NH2] + [CH2]CC=CC(F)(F)F	86.5
C-H	NC[CH]C=CC(F)(F)F + hydrogen atom, [H]	86.9
C-H	N[CH]CC=CC(F)(F)F + hydrogen atom, [H]	91.7
N-H	[NH]CCC=CC(F)(F)F + hydrogen atom, [H]	100.1
C-C	[CH2]CN + [CH]=CC(F)(F)F	104.2
C-H	NCC[C]=CC(F)(F)F + hydrogen atom, [H]	109.4
C-C	[CH]=CCCN + F[C](F)F	110.2
C-H	NCCC=[C]C(F)(F)F + hydrogen atom, [H]	113.8
C-F	NCCC=C[C](F)F + fluorine atom, [F]	117.6

### NCCC=CC(F)F

bond	radicals formed	enthalpy of homolysis (kcal/mol)
C-C	[CH2]N + [CH2]C=CC(F)F	68.8
C-N	amino radical, [NH2] + [CH2]CC=CC(F)F	86.4
C-H	NC[CH]C=CC(F)F + hydrogen atom, [H]	86.7
C-H	N[CH]CC=CC(F)F + hydrogen atom, [H]	91.5
C-H	NCCC=C[C](F)F + hydrogen atom, [H]	92.1
N-H	[NH]CCC=CC(F)F + hydrogen atom, [H]	99.8
C-C	[CH2]CN + [CH]=CC(F)F	103.0
C-C	[CH]=CCCN + F[CH]F	105.7
C-F	NCCC=C[CH]F + fluorine atom, [F]	106.0
C-H	NCC[C]=CC(F)F + hydrogen atom, [H]	108.4
C-H	NCCC=[C]C(F)F + hydrogen atom, [H]	112.7

### NCCC=CF

bond	radicals formed	enthalpy of homolysis (kcal/mol)
C-C	[CH2]N + [CH2]C=CF	68.2
C-N	amino radical, [NH2] + [CH2]CC=CF	86.5
C-H	NC[CH]C=CF + hydrogen atom, [H]	87.4
C-H	N[CH]CC=CF + hydrogen atom, [H]	92.8
N-H	[NH]CCC=CF + hydrogen atom, [H]	99.8
C-C	[CH2]CN + [CH]=CF	105.3
C-H	NCC[C]=CF + hydrogen atom, [H]	111.3
C-H	NCCC=[C]F + hydrogen atom, [H]	113.0
C-F	[CH]=CCCN + fluorine atom, [F]	124.2

### NCCC=CON=O

bond	radicals formed	enthalpy of homolysis (kcal/mol)
N-O	NCCC=C[O] + [N]=O	16.1
C-C	[CH2]N + [CH2]C=CON=O	67.2
C-O	[CH]=CCCN + [O]N=O	72.5
C-H	NC[CH]C=CON=O + hydrogen atom, [H]	86.2
C-N	amino radical, [NH2] + [CH2]CC=CON=O	86.6
C-H	N[CH]CC=CON=O + hydrogen atom, [H]	92.8
N-H	[NH]CCC=CON=O + hydrogen atom, [H]	100.0
C-C	[CH2]CN + [CH]=CON=O	104.6
C-H	NCC[C]=CON=O + hydrogen atom, [H]	111.1

### O=C(O)C=CCBr

bond	radicals formed	enthalpy of homolysis (kcal/mol)
C-Br	[CH2]C=CC(=O)O + bromine atom, [Br]	53.2
C-H	O=C(O)C=C[CH]Br + hydrogen atom, [H]	83.0
C-C	[CH]=CC(=O)O + [CH2]Br	101.7
C-C	O=[C]O + [CH]=CCBr	104.9
C-H	O=C(O)C=[C]CBr + hydrogen atom, [H]	108.9
C-O	O=[C]C=CCBr + hydroxyl radical, [OH]	108.9
O-H	[O]C(=O)C=CCBr + hydrogen atom, [H]	110.2
C-H	O=C(O)[C]=CCBr + hydrogen atom, [H]	113.0

### O=C(O)C=CCC(=O)O

bond	radicals formed	enthalpy of homolysis (kcal/mol)
C-C	[CH2]C=CC(=O)O + O=[C]O	74.9
C-H	O=C(O)[CH]C=CC(=O)O + hydrogen atom, [H]	81.0
C-C	[CH]=CC(=O)O + [CH2]C(=O)O	97.9
C-C	O=[C]O + [CH]=CCC(=O)O	104.7
C-O	O=[C]C=CCC(=O)O + hydroxyl radical, [OH]	108.6
C-H	O=C(O)C=[C]CC(=O)O + hydrogen atom, [H]	109.0
C-O	O=[C]CC=CC(=O)O + hydroxyl radical, [OH]	109.4
O-H	[O]C(=O)C=CCC(=O)O + hydrogen atom, [H]	109.8
O-H	[O]C(=O)CC=CC(=O)O + hydrogen atom, [H]	110.4
C-H	O=C(O)[C]=CCC(=O)O + hydrogen atom, [H]	112.9